**Geometry and vibrations, computed (isolated molecules, Å, at the energy minimum)**

CSC[C@H](C)[C@H]1CCO[C@@](F)(N(C)/C=N/O)CCO1, C12H23FN2O3S

42
C12H23FN2O3S
C 0.256 -4.078 3.823
S -0.392 -2.578 4.580
C -0.546 -1.538 3.111
C 0.781 -1.045 2.533
C 1.456 -0.064 3.482
C 0.581 -0.400 1.159
C 0.271 -1.409 0.056
C -0.236 -0.719 -1.192
O 0.653 0.361 -1.494
C 0.048 1.576 -1.766
F 1.137 2.432 -1.888
N -0.667 1.516 -3.006
C -1.534 2.631 -3.364
C 0.030 0.938 -4.057
N -0.237 1.241 -5.267
O 0.544 0.430 -6.124
C -0.794 2.119 -0.616
C -0.177 1.866 0.753
O -0.457 0.571 1.260
H -0.420 -4.438 3.049
H 1.248 -3.924 3.406
H 0.321 -4.826 4.609
H -1.148 -0.683 3.416
H -1.127 -2.094 2.374
H 1.441 -1.905 2.380
H 0.848 0.838 3.576
H 1.576 -0.500 4.472
H 2.439 0.224 3.110
H 1.508 0.112 0.888
H 1.183 -1.967 -0.165
H -0.484 -2.130 0.378
H -0.265 -1.399 -2.044
H -1.243 -0.343 -1.029
H -2.105 2.342 -4.241
H -0.960 3.527 -3.611
H -2.217 2.843 -2.550
H 0.781 0.204 -3.796
H 0.307 0.769 -6.989
H -0.887 3.194 -0.764
H -1.797 1.694 -0.636
H 0.900 2.043 0.724
H -0.617 2.570 1.460

Frequencies (harmonic, cm-1): 20, 32, 37, 61, 78, 88, 104, 121, 145, 156, 168, 180, 185, 198, 212, 228, 236, 258, 299, 313, 314, 333, 347, 356, 367, 377, 406, 444, 470, 482, 490, 546, 594, 599, 626, 684, 729, 770, 779, 790, 826, 872, 897, 922, 949, 963, 972, 977, 979, 984, 995, 1004, 1031, 1035, 1072, 1099, 1110, 1118, 1129, 1142, 1151, 1159, 1183, 1212, 1240, 1256, 1264, 1269, 1272, 1292, 1310, 1323, 1324, 1354, 1357, 1358, 1372, 1395, 1403, 1407, 1408, 1419, 1436, 1448, 1465, 1468, 1477, 1478, 1482, 1492, 1503, 1504, 1505, 1514, 1523, 1528, 1702, 3024, 3033, 3036, 3036, 3039, 3040, 3043, 3054, 3057, 3067, 3091, 3092, 3106, 3112, 3119, 3123, 3126, 3128, 3133, 3143, 3173, 3192, 3855
Zero-point energy: 938 kJ/mol
Entropy at 298.15 K (vibrations below 60 cm^-1 counted as 60): 631.2 J/(mol K)
Rotational constants (GHz): 0.820, 0.134, 0.124

CSC[C@H](C)c1cc(/N=N/[C@H]2CCCC[C@H](C(F)F)C2)ccc1F, C18H25F3N2S

49
C18H25F3N2S
C 0.832 -4.918 5.639
S 0.905 -3.175 6.087
C 0.472 -2.448 4.493
C 1.583 -2.505 3.433
C 2.767 -1.635 3.826
C 0.988 -2.140 2.093
C 1.131 -0.892 1.490
C 0.523 -0.601 0.274
N 0.759 0.721 -0.221
N 0.151 0.993 -1.273
C 0.438 2.353 -1.749
C 1.141 2.242 -3.101
C 0.284 1.840 -4.300
C -0.707 2.931 -4.712
C -2.067 2.870 -4.017
C -2.014 2.494 -2.534
C -3.324 2.825 -1.861
F -3.545 4.171 -1.866
F -4.367 2.256 -2.525
C -0.871 3.146 -1.745
C -0.242 -1.559 -0.388
C -0.395 -2.810 0.186
C 0.214 -3.066 1.404
F 0.049 -4.289 1.946
H -0.147 -5.165 5.233
H 1.604 -5.182 4.921
H 0.993 -5.485 6.552
H 0.217 -1.406 4.696
H -0.430 -2.944 4.132
H 1.921 -3.541 3.361
H 2.465 -0.597 3.972
H 3.545 -1.661 3.065
H 3.185 -1.991 4.765
H 1.726 -0.118 1.955
H 1.127 2.818 -1.040
H 1.593 3.214 -3.314
H 1.965 1.536 -2.980
H -0.238 0.901 -4.100
H 0.961 1.643 -5.131
H -0.241 3.903 -4.529
H -0.881 2.883 -5.787
H -2.562 3.838 -4.123
H -2.700 2.142 -4.524
H -1.911 1.412 -2.439
H -3.369 2.491 -0.824
H -1.172 3.256 -0.699
H -0.682 4.155 -2.115
H -0.699 -1.319 -1.336
H -0.974 -3.589 -0.289

Frequencies (harmonic, cm-1): 6, 20, 25, 30, 42, 63, 76, 79, 86, 98, 106, 154, 162, 171, 184, 193, 216, 227, 236, 251, 272, 286, 311, 328, 335, 352, 388, 394, 416, 432, 458, 476, 495, 512, 526, 543, 585, 614, 624, 668, 718, 730, 737, 745, 772, 792, 800, 831, 834, 847, 862, 883, 905, 919, 927, 938, 957, 974, 978, 979, 984, 1003, 1030, 1055, 1058, 1077, 1080, 1092, 1112, 1115, 1135, 1156, 1165, 1172, 1175, 1204, 1212, 1237, 1239, 1245, 1269, 1280, 1288, 1295, 1306, 1317, 1324, 1348, 1359, 1361, 1363, 1364, 1381, 1387, 1397, 1399, 1401, 1404, 1414, 1423, 1433, 1452, 1459, 1476, 1484, 1488, 1490, 1498, 1503, 1503, 1515, 1516, 1527, 1571, 1632, 1664, 3023, 3027, 3029, 3036, 3038, 3042, 3043, 3045, 3048, 3056, 3063, 3070, 3076, 3081, 3082, 3088, 3099, 3100, 3113, 3131, 3132, 3146, 3207, 3209, 3224
Zero-point energy: 1074 kJ/mol
Entropy at 298.15 K (vibrations below 60 cm^-1 counted as 60): 699.6 J/(mol K)
Rotational constants (GHz): 0.441, 0.072, 0.069

CSC[C@H](C)c1cc(/N=N/[C@@H]2CCCC[C@@H](C(F)F)C2)ccc1F, C18H25F3N2S

49
C18H25F3N2S
C 2.229 -3.548 -1.063
S 3.637 -2.442 -0.842
C 4.002 -1.999 -2.559
C 3.312 -0.724 -3.076
C 3.811 0.506 -2.331
C 1.812 -0.878 -3.034
C 1.019 -0.340 -2.029
C -0.354 -0.593 -1.993
N -1.228 -0.107 -0.971
N -0.681 0.628 -0.129
C -1.609 1.065 0.922
C -1.502 2.582 1.063
C -2.784 3.206 1.613
C -3.073 2.944 3.088
C -3.072 1.476 3.510
C -1.665 0.869 3.503
C -1.520 -0.192 4.568
F -2.469 -1.157 4.419
F -1.701 0.343 5.807
C -1.223 0.266 2.169
C -0.957 -1.377 -2.967
C -0.188 -1.914 -3.993
C 1.168 -1.656 -3.997
F 1.914 -2.201 -4.977
H 2.023 -3.981 -0.087
H 1.346 -3.018 -1.411
H 2.484 -4.348 -1.756
H 3.753 -2.855 -3.186
H 5.083 -1.858 -2.608
H 3.602 -0.633 -4.126
H 3.650 0.407 -1.258
H 4.880 0.629 -2.498
H 3.304 1.406 -2.675
H 1.455 0.263 -1.248
H -2.623 0.804 0.611
H -0.637 2.851 1.676
H -1.317 2.993 0.069
H -2.743 4.286 1.458
H -3.623 2.841 1.014
H -4.043 3.382 3.328
H -2.337 3.474 3.700
H -3.736 0.888 2.872
H -3.474 1.411 4.521
H -0.958 1.653 3.789
H -0.546 -0.682 4.559
H -1.645 -0.736 2.064
H -0.136 0.154 2.173
H -2.021 -1.559 -2.910
H -0.618 -2.526 -4.771

Frequencies (harmonic, cm-1): 8, 18, 31, 36, 56, 63, 79, 82, 87, 105, 132, 164, 175, 185, 193, 203, 213, 225, 238, 250, 274, 296, 310, 321, 339, 356, 379, 395, 422, 437, 467, 476, 489, 520, 535, 552, 570, 580, 642, 648, 691, 709, 738, 751, 771, 796, 812, 833, 844, 858, 861, 869, 902, 917, 932, 954, 966, 967, 971, 977, 995, 1022, 1040, 1047, 1067, 1074, 1081, 1091, 1108, 1125, 1129, 1148, 1154, 1167, 1192, 1204, 1213, 1229, 1232, 1257, 1260, 1277, 1294, 1295, 1310, 1312, 1334, 1337, 1338, 1343, 1360, 1368, 1387, 1387, 1395, 1398, 1402, 1407, 1414, 1427, 1431, 1451, 1462, 1474, 1492, 1492, 1492, 1499, 1500, 1501, 1507, 1519, 1526, 1570, 1640, 1658, 3019, 3022, 3027, 3028, 3035, 3037, 3037, 3039, 3044, 3044, 3052, 3070, 3074, 3078, 3082, 3087, 3094, 3106, 3116, 3122, 3134, 3145, 3204, 3220, 3227
Zero-point energy: 1075 kJ/mol
Entropy at 298.15 K (vibrations below 60 cm^-1 counted as 60): 693.1 J/(mol K)
Rotational constants (GHz): 0.359, 0.091, 0.083

CSC[C@H](C)c1ccccc1F, C10H13FS

25
C10H13FS
C 0.156 -1.419 -2.168
S -0.757 -2.304 -0.888
C 0.301 -2.017 0.553
C -0.052 -0.781 1.399
C -1.422 -0.933 2.043
C 0.094 0.482 0.588
C -0.981 1.162 0.016
C -0.785 2.282 -0.787
C 0.500 2.753 -1.029
C 1.592 2.103 -0.463
C 1.361 0.991 0.322
F 2.428 0.356 0.851
H -0.354 -1.627 -3.106
H 0.160 -0.346 -1.994
H 1.176 -1.794 -2.232
H 0.207 -2.908 1.175
H 1.333 -1.964 0.207
H 0.697 -0.744 2.194
H -1.685 -0.048 2.621
H -2.195 -1.100 1.293
H -1.420 -1.791 2.714
H -1.984 0.801 0.189
H -1.636 2.784 -1.223
H 0.657 3.621 -1.652
H 2.606 2.439 -0.623

Frequencies (harmonic, cm-1): 46, 61, 85, 132, 173, 188, 196, 236, 261, 286, 320, 363, 437, 480, 520, 535, 570, 611, 683, 732, 749, 768, 774, 836, 856, 879, 922, 957, 977, 995, 995, 1029, 1056, 1078, 1101, 1138, 1170, 1194, 1230, 1259, 1276, 1310, 1326, 1339, 1361, 1387, 1413, 1461, 1475, 1490, 1492, 1502, 1520, 1531, 1631, 1662, 3037, 3039, 3044, 3052, 3107, 3116, 3122, 3135, 3146, 3190, 3202, 3212, 3218
Zero-point energy: 542 kJ/mol
Entropy at 298.15 K (vibrations below 60 cm^-1 counted as 60): 456.6 J/(mol K)
Rotational constants (GHz): 1.108, 0.632, 0.598

CSC[C@H](C)c1ncnc(NC(C)=O)n1, C9H14N4OS

29
C9H14N4OS
C -1.700 1.780 -2.821
S -0.418 0.530 -2.624
C 0.651 1.354 -1.426
C -0.022 1.707 -0.100
C 1.010 2.252 0.886
C -0.719 0.507 0.474
N -2.021 0.609 0.739
C -2.560 -0.503 1.249
N -1.936 -1.644 1.483
C -0.629 -1.624 1.171
N 0.017 -2.809 1.408
C 1.322 -3.241 1.164
C 2.300 -2.312 0.510
O 1.605 -4.372 1.489
N 0.030 -0.579 0.685
H -2.346 1.437 -3.625
H -1.265 2.736 -3.104
H -2.291 1.887 -1.914
H 1.466 0.653 -1.246
H 1.073 2.257 -1.870
H -0.790 2.460 -0.269
H 0.537 2.553 1.820
H 1.513 3.120 0.462
H 1.758 1.491 1.107
H -3.614 -0.467 1.492
H -0.572 -3.525 1.806
H 1.919 -1.973 -0.451
H 3.228 -2.859 0.386
H 2.452 -1.424 1.118

Frequencies (harmonic, cm-1): 14, 40, 46, 75, 85, 107, 129, 171, 200, 202, 209, 224, 243, 255, 297, 347, 383, 398, 466, 480, 560, 568, 602, 709, 718, 720, 740, 768, 784, 838, 860, 887, 942, 976, 989, 996, 1018, 1020, 1034, 1068, 1084, 1107, 1146, 1177, 1208, 1259, 1279, 1295, 1320, 1356, 1363, 1383, 1404, 1414, 1437, 1449, 1460, 1473, 1478, 1481, 1497, 1501, 1514, 1539, 1606, 1626, 1774, 3039, 3040, 3045, 3068, 3086, 3106, 3121, 3125, 3130, 3146, 3146, 3179, 3190, 3596
Zero-point energy: 615 kJ/mol
Entropy at 298.15 K (vibrations below 60 cm^-1 counted as 60): 532.9 J/(mol K)
Rotational constants (GHz): 0.777, 0.346, 0.312

CSC[C@H](C)c1ncncc1N(C)C, C10H17N3S

31
C10H17N3S
C -1.799 -1.071 -2.265
S -1.683 -2.161 -0.835
C 0.108 -2.365 -0.745
C 0.890 -1.085 -0.440
C 2.388 -1.384 -0.431
C 0.439 -0.530 0.887
N 0.635 -1.316 1.946
C 0.171 -0.892 3.121
N -0.493 0.234 3.352
C -0.671 1.027 2.291
C -0.208 0.709 1.018
N -0.400 1.541 -0.113
C -1.503 2.479 -0.005
C 0.820 2.224 -0.527
H -1.407 -0.082 -2.036
H -1.273 -1.502 -3.116
H -2.855 -0.988 -2.512
H 0.278 -3.088 0.052
H 0.463 -2.798 -1.683
H 0.667 -0.353 -1.214
H 2.620 -2.099 0.355
H 2.696 -1.801 -1.389
H 2.972 -0.481 -0.249
H 0.342 -1.540 3.970
H -1.218 1.943 2.470
H -1.676 2.920 -0.985
H -1.309 3.297 0.702
H -2.404 1.953 0.304
H 1.639 1.515 -0.621
H 0.655 2.695 -1.496
H 1.117 2.999 0.193

Frequencies (harmonic, cm-1): 32, 55, 82, 87, 118, 144, 152, 188, 206, 225, 231, 251, 280, 295, 306, 333, 366, 385, 412, 512, 552, 556, 612, 617, 717, 722, 777, 808, 836, 883, 934, 935, 969, 978, 992, 992, 1043, 1075, 1089, 1120, 1133, 1137, 1175, 1182, 1195, 1215, 1243, 1250, 1277, 1311, 1354, 1357, 1364, 1390, 1407, 1440, 1447, 1455, 1472, 1476, 1487, 1490, 1498, 1502, 1505, 1511, 1516, 1530, 1600, 1615, 2969, 2974, 3034, 3035, 3040, 3081, 3084, 3094, 3109, 3110, 3123, 3129, 3132, 3139, 3140, 3186, 3191
Zero-point energy: 694 kJ/mol
Entropy at 298.15 K (vibrations below 60 cm^-1 counted as 60): 513.9 J/(mol K)
Rotational constants (GHz): 0.695, 0.543, 0.454